Conformers (computed, isolated molecules, atoms numbered as in the SMILES, hydrogens last, machine-learned potential, ±0.1 kcal/mol)

CN/C(=N\O)c1cccnc1

| conformer | shape | ΔE (kcal/mol) |
| --- | --- | --- |
| 1 | C1-N2-C3-N4 -140°; C3-N4-O5-H16 -177°; N2-C3-C6-C7 -145° | 0.00 |
| 2 | C1-N2-C3-N4 11°; C3-N4-O5-H16 178°; N2-C3-C6-C7 148° | 3.91 |
| 3 | C1-N2-C3-N4 -14°; C3-N4-O5-H16 180°; N2-C3-C6-C7 33° | 4.31 |
| 4 | C1-N2-C3-N4 -81°; C3-N4-O5-H16 -13°; N2-C3-C6-C7 160° | 6.37 |
| 5 | C1-N2-C3-N4 -81°; C3-N4-O5-H16 -13°; N2-C3-C6-C7 -21° | 7.34 |

CN/C(=N/O)c1nnc(Br)s1

| conformer | shape | ΔE (kcal/mol) |
| --- | --- | --- |
| 1 | C1-N2-C3-N4 11°; C3-N4-O5-H16 180°; N2-C3-C6-N7 6° | 0.00 |
| 2 | C1-N2-C3-N4 -125°; C3-N4-O5-H16 -179°; N2-C3-C6-N7 2° | 5.53 |
| 3 | C1-N2-C3-N4 0°; C3-N4-O5-H16 -9°; N2-C3-C6-N7 -170°; hydrogen bond O5-H···N7 1.82 Å | 5.92 |
| 4 | C1-N2-C3-N4 103°; C3-N4-O5-H16 8°; N2-C3-C6-N7 172°; hydrogen bond O5-H···N7 1.81 Å | 6.71 |

CN/C(=N/O)c1nnc(O)cc1CCO

| conformer | shape | ΔE (kcal/mol) |
| --- | --- | --- |
| 1 | C1-N2-C3-N4 -13°; C3-N4-O5-H20 -173°; N2-C3-C6-N7 -62°; N8-C9-O10-H21 0°; C11-C12-C13-C14 99° | 0.00 |
| 2 | C1-N2-C3-N4 -12°; C3-N4-O5-H20 -173°; N2-C3-C6-N7 -62°; N8-C9-O10-H21 0°; C11-C12-C13-C14 103° | 0.62 |
| 3 | C1-N2-C3-N4 12°; C3-N4-O5-H20 172°; N2-C3-C6-N7 83°; N8-C9-O10-H21 0°; C11-C12-C13-C14 83° | 1.08 |

CN/C(=N\O)c1nnc(O)cc1CCO

| conformer | shape | ΔE (kcal/mol) |
| --- | --- | --- |
| 1 | C1-N2-C3-N4 -169°; C3-N4-O5-H20 174°; N2-C3-C6-N7 -62°; N8-C9-O10-H21 0°; C11-C12-C13-C14 -84° | 0.00 |
| 2 | C1-N2-C3-N4 -160°; C3-N4-O5-H20 175°; N2-C3-C6-N7 -89°; N8-C9-O10-H21 -1°; C11-C12-C13-C14 -132°; hydrogen bond O15-H···N4 2.06 Å | 0.20 |
| 3 | C1-N2-C3-N4 -169°; C3-N4-O5-H20 173°; N2-C3-C6-N7 -62°; N8-C9-O10-H21 0°; C11-C12-C13-C14 111° | 0.29 |
| 4 | C1-N2-C3-N4 162°; C3-N4-O5-H20 179°; N2-C3-C6-N7 -49°; N8-C9-O10-H21 0°; C11-C12-C13-C14 -83° | 1.32 |
| 5 | C1-N2-C3-N4 32°; C3-N4-O5-H20 -177°; N2-C3-C6-N7 13°; N8-C9-O10-H21 0°; C11-C12-C13-C14 -102°; hydrogen bond N2-H···N7 2.01 Å | 1.56 |